Calculated vibrations (gas phase, harmonic)

**C[C@@H](c1cnnnc1)[C@@H]1CS[C@@H]2COC[C@H](C(N)=O)C[C@@H]12, C14H20N4O2S**

Frequencies (harmonic, cm-1): 32, 46, 69, 72, 81, 99, 122, 134, 165, 189, 221, 230, 235, 252, 274, 289, 313, 343, 360, 376, 384, 411, 446, 471, 478, 507, 517, 535, 559, 580, 647, 650, 674, 710, 768, 780, 781, 798, 804, 814, 879, 895, 920, 935, 941, 949, 957, 964, 984, 1022, 1024, 1035, 1053, 1066, 1078, 1091, 1093, 1114, 1122, 1133, 1153, 1154, 1170, 1180, 1206, 1212, 1234, 1254, 1264, 1270, 1279, 1304, 1308, 1322, 1345, 1349, 1358, 1370, 1374, 1387, 1391, 1397, 1400, 1405, 1418, 1427, 1429, 1491, 1498, 1506, 1507, 1511, 1512, 1568, 1617, 1634, 1738, 3013, 3019, 3024, 3026, 3034, 3043, 3044, 3057, 3060, 3062, 3092, 3094, 3109, 3119, 3123, 3127, 3165, 3188, 3544, 3683
Zero-point energy: 214.5 kcal/mol
Entropy at 298.15 K (vibrations below 60 cm^-1 counted as 60): 585.4 J/(mol K)
Rotational constants (GHz): 0.345, 0.290, 0.208

**C[C@@H](c1cnnnc1)[C@@H]1CS[C@H]2COC[C@@H](C(N)=O)C[C@H]12, C14H20N4O2S**

Frequencies (harmonic, cm-1): 22, 33, 45, 57, 73, 100, 102, 112, 162, 200, 220, 229, 239, 262, 267, 293, 312, 333, 349, 368, 376, 405, 451, 456, 490, 509, 531, 539, 552, 628, 632, 672, 696, 700, 746, 754, 777, 784, 795, 817, 856, 895, 904, 926, 936, 948, 953, 954, 985, 988, 1033, 1036, 1044, 1068, 1072, 1084, 1093, 1101, 1119, 1133, 1141, 1159, 1161, 1195, 1204, 1210, 1236, 1256, 1264, 1283, 1288, 1297, 1317, 1321, 1345, 1348, 1357, 1360, 1382, 1391, 1395, 1396, 1398, 1404, 1420, 1425, 1427, 1491, 1495, 1505, 1508, 1512, 1513, 1567, 1615, 1631, 1753, 3008, 3017, 3024, 3028, 3040, 3043, 3045, 3046, 3052, 3066, 3093, 3097, 3114, 3114, 3123, 3124, 3171, 3197, 3556, 3699
Zero-point energy: 214.2 kcal/mol
Entropy at 298.15 K (vibrations below 60 cm^-1 counted as 60): 592.5 J/(mol K)
Rotational constants (GHz): 0.481, 0.196, 0.192

**N#C[C@@H]1C[C@@H](C(F)F)[C@@H](OC(F)(F)F)[C@@H](F)[C@H]1C(N)=O, C10H10F6N2O2**

Frequencies (harmonic, cm-1): 24, 34, 39, 49, 54, 74, 104, 109, 147, 160, 182, 192, 235, 251, 262, 274, 286, 315, 372, 406, 422, 448, 479, 499, 524, 533, 560, 582, 594, 629, 636, 660, 678, 714, 780, 826, 840, 860, 906, 918, 950, 988, 1011, 1046, 1068, 1086, 1107, 1115, 1128, 1138, 1158, 1192, 1197, 1241, 1264, 1280, 1288, 1302, 1326, 1335, 1344, 1355, 1378, 1381, 1389, 1402, 1409, 1420, 1438, 1448, 1496, 1636, 1778, 2296, 3054, 3066, 3073, 3077, 3100, 3110, 3121, 3140, 3589, 3721
Zero-point energy: 133.1 kcal/mol
Entropy at 298.15 K (vibrations below 60 cm^-1 counted as 60): 590.6 J/(mol K)
Rotational constants (GHz): 0.453, 0.250, 0.198

**N#C[C@@H]1C[C@@H](C(F)F)[C@H](OC(F)(F)F)[C@H](F)[C@H]1C(N)=O, C10H10F6N2O2**

Frequencies (harmonic, cm-1): 24, 33, 39, 53, 65, 69, 98, 104, 141, 163, 180, 182, 214, 222, 234, 264, 272, 304, 370, 392, 435, 456, 467, 468, 522, 540, 542, 569, 593, 620, 632, 641, 677, 738, 754, 786, 845, 873, 902, 957, 964, 1003, 1021, 1037, 1082, 1099, 1104, 1108, 1125, 1155, 1175, 1190, 1198, 1219, 1254, 1270, 1280, 1292, 1316, 1336, 1356, 1360, 1374, 1392, 1401, 1413, 1418, 1430, 1442, 1445, 1496, 1634, 1772, 2293, 3059, 3072, 3075, 3090, 3100, 3106, 3111, 3115, 3609, 3751
Zero-point energy: 132.9 kcal/mol
Entropy at 298.15 K (vibrations below 60 cm^-1 counted as 60): 595.8 J/(mol K)
Rotational constants (GHz): 0.428, 0.262, 0.221